House of single atoms of F and Li, Li6F10, calculated

Start (Å):
F (-4.00, -0.07, -0.04); F (-2.20, -0.01, 0.01); F (-0.20, -0.02, 0.04); Li (1.68, 0.07, 0.09); F (3.54, -0.02, 0.02); F (3.98, 1.30, -0.10); Li (3.87, 3.29, 0.05); Li (4.01, 5.19, -0.02); F (2.65, 6.48, 0.02); F (1.48, 7.84, -0.05); F (0.16, 9.12, 0.04); Li (-1.18, 8.12, 0.07); Li (-2.50, 6.89, 0.12); Li (-3.75, 5.61, -0.05); F (-3.90, 3.75, 0.03); F (-4.06, 1.92, 0.03)

Relaxed: Li6F10
Energy released: 673 kcal/mol, ±2%

Heated to 2200 K, 1.5 ps at each temperature: Li4F4, Li2F2, F2 (fluorine) and 2 F

---

Spider of single atoms of C, H and S, C13H12S13

Start (Å):
S 1.62 0.13 -0.03
C -0.33 1.33 -0.03
S -1.24 0.51 0.01
H -1.35 -0.55 -0.05
C -0.40 -1.26 0.00
S 0.89 -1.23 0.08
H 2.67 1.04 0.74
C 3.69 1.47 1.18
S 4.67 1.91 0.11
H 5.47 2.42 -1.03
C 1.00 2.68 0.66
S 1.54 3.71 1.27
H 1.87 4.66 0.07
C 2.21 5.51 -1.00
S -1.16 2.68 0.70
H -1.60 3.74 1.16
C -1.90 4.62 0.15
S -2.27 5.44 -1.00
H -2.66 1.07 0.60
C -3.68 1.46 1.16
S -4.52 1.76 -0.02
H -5.45 2.26 -1.01
C -2.74 -1.05 0.76
S -3.81 -1.64 1.23
H -4.61 -1.97 0.13
C -5.50 -2.40 -0.95
S -0.96 -2.53 0.73
H -1.51 -3.76 1.11
C -1.82 -4.50 0.06
S -2.15 -5.40 -0.93
H 1.12 -2.65 0.69
C 1.61 -3.71 1.09
S 2.03 -4.59 0.13
H 2.36 -5.54 -1.00
C 2.58 -0.96 0.62
S 3.78 -1.70 1.10
H 4.74 -1.86 0.19
C 5.54 -2.21 -1.12

Relaxed: 2 C3H3S2, C2H2S3, C2HS3, C2HS2 and CH2S
Energy released: 85.7 eV, ±2%

Relaxed positions (Å):
S 1.89 1.04 -0.51
C -1.41 2.18 -0.54
S -1.53 0.68 -0.97
H -1.84 -3.14 -1.64
C -0.97 -3.02 -1.01
S 0.36 -2.20 -1.44
H 4.23 1.46 2.60
C 4.19 2.28 1.90
S 5.35 2.41 0.65
H 5.67 1.07 0.75
C 2.60 4.08 0.71
S 3.00 3.49 2.24
H 2.06 5.00 -1.30
C 2.31 4.56 -0.37
S -0.94 3.01 0.85
H -0.72 5.33 1.14
C -1.05 4.69 0.33
S -1.53 5.26 -1.09
H -4.42 1.39 1.95
C -4.63 0.91 1.00
S -5.07 1.90 -0.32
H -4.81 1.00 -1.27
C -3.89 -1.49 -0.67
S -4.61 -0.81 1.05
H -6.19 -1.51 -0.90
C -5.19 -1.38 -0.51
S -1.12 -3.76 0.55
H -2.84 -5.08 1.43
C -2.61 -4.67 0.45
S -3.57 -4.93 -0.82
H 1.81 -3.48 1.12
C 2.15 -4.51 1.20
S 2.67 -5.03 -0.26
H 2.51 -4.01 -1.16
C 2.94 0.01 -0.08
S 3.85 -1.28 0.32
H 5.76 -1.80 1.19
C 5.32 -0.80 1.01

Heated to 2200 K, 1.5 ps at each temperature: C3H3S2, C2H2S3, C3H2S2, C2H2S2, CH2S and 2 other small pieces

---

Spider of single atoms of C, H, N and O, C8H14N8O8

Start (Å):
H (0.85, 0.97, -0.04); H (-0.31, 1.20, 0.05); H (-1.07, 0.53, -0.04); H (-1.02, -0.53, -0.02); H (-0.24, -1.11, 0.10); H (0.60, -0.99, -0.07); C (2.14, 0.95, 0.59); C (3.12, 1.39, 1.04); C (3.87, 1.67, 0.11); C (4.56, 1.95, -0.84); N (0.88, 2.15, 0.47); N (1.43, 3.09, 1.01); N (1.50, 3.94, 0.09); N (1.77, 4.59, -0.71); O (-0.93, 2.16, 0.69); O (-1.44, 3.15, 0.90); O (-1.66, 3.87, 0.08); O (-1.89, 4.46, -0.81); H (-2.05, 0.81, 0.56); H (-3.03, 1.24, 0.91); H (-3.94, 1.51, 0.05); H (-4.64, 1.79, -0.78); C (-2.26, -0.97, 0.48); C (-3.07, -1.27, 0.84); C (-3.85, -1.62, -0.01); C (-4.54, -1.89, -0.84); N (-0.96, -2.16, 0.53); N (-1.24, -3.18, 1.00); N (-1.67, -3.81, 0.01); N (-1.90, -4.65, -0.84); O (0.93, -2.13, 0.58); O (1.31, -3.04, 0.82); O (1.63, -3.83, 0.17); O (1.95, -4.61, -0.69); H (2.18, -0.90, 0.58); H (3.12, -1.24, 1.10); H (3.83, -1.57, 0.08); H (4.50, -1.77, -0.79)

Relaxed: 2 C4HN4, 6 H2 (hydrogen) and 4 O2
Energy released: 1608 kcal/mol, ±2%

Relaxed positions (Å):
H (1.91, 0.51, 0.84); H (-1.10, 1.63, -0.60); H (-1.67, 1.41, -1.02); H (-1.92, -0.69, 0.48); H (0.70, -1.08, -1.22); H (1.06, -0.56, -1.59); C (2.24, 1.53, 0.71); C (3.59, 1.78, 0.71); C (4.84, 1.97, 0.69); C (6.14, 2.12, 0.66); N (1.30, 2.44, 0.56); N (1.86, 3.70, 0.39); N (0.96, 4.57, 0.25); N (0.30, 5.46, 0.11); O (-1.93, 3.54, 1.52); O (-2.29, 4.46, 2.21); O (-2.88, 6.91, 0.28); O (-2.68, 6.85, -0.91); H (-3.47, 1.20, 1.65); H (-3.94, 0.66, 1.84); H (-4.51, 0.98, -1.60); H (-4.77, 0.28, -1.63); C (-2.21, -1.71, 0.27); C (-3.56, -2.01, 0.28); C (-4.80, -2.23, 0.30); C (-6.09, -2.45, 0.32); N (-1.24, -2.56, 0.01); N (-1.76, -3.82, -0.26); N (-0.84, -4.62, -0.52); N (-0.13, -5.46, -0.78); O (2.14, -3.19, 0.35); O (2.12, -3.97, 1.27); O (2.96, -6.50, -0.42); O (2.81, -6.70, -1.60); H (3.69, -1.29, 2.03); H (3.50, -0.91, 2.64); H (3.80, -1.30, -0.89); H (4.32, -0.77, -0.96)

Heated to 2200 K, 1.5 ps at each temperature: 2 C4H, 6 H2 (hydrogen), 4 N2 (nitrogen) and 4 O2 (oxygen)

---

Spring of single atoms of F, F24

Start (Å):
F 1.52 1.04 0.27
F 0.56 1.83 0.51
F -0.70 1.82 0.63
F -1.55 0.95 1.13
F -1.92 -0.01 1.31
F -1.45 -1.32 1.50
F -0.44 -1.93 1.77
F 0.90 -1.71 2.03
F 1.70 -0.79 2.35
F 1.83 0.36 2.54
F 1.25 1.38 2.70
F 0.12 1.82 3.11
F -1.03 1.63 3.36
F -1.84 0.73 3.43
F -1.83 -0.51 3.76
F -1.14 -1.52 4.08
F 0.04 -1.92 4.40
F 1.21 -1.55 4.50
F 1.81 -0.61 4.90
F 1.79 0.56 5.06
F 1.11 1.61 5.35
F -0.22 1.85 5.44
F -1.13 1.52 5.87
F -1.91 0.41 6.05

Relaxed: 11 F2 (fluorine) and 2 F
Energy released: 126.4 eV, ±2%

Relaxed positions (Å):
F 3.25 0.66 -0.28
F 0.89 2.32 0.01
F -0.21 3.17 0.26
F -2.10 1.10 0.81
F -3.17 0.18 0.77
F -2.00 -2.17 1.65
F -1.52 -3.50 1.74
F 1.02 -2.06 1.89
F 2.36 -1.73 1.60
F 2.58 0.93 2.34
F 2.91 2.29 2.51
F -0.01 2.20 3.12
F -1.27 2.83 3.25
F -3.48 0.76 3.77
F -2.31 -0.02 3.82
F -1.78 -2.93 4.76
F -0.60 -2.21 4.48
F 2.32 -2.28 4.68
F 2.95 -1.02 4.72
F 2.03 1.55 5.37
F 2.08 2.96 5.45
F -0.69 1.60 6.02
F -2.04 1.80 6.37
F -2.53 -0.81 6.95